Computed reaction enthalpies from bond strengths (isolated molecules, 298.15 K, bond dissociation enthalpies in kJ/mol, ±2 kJ/mol)

NC(=O)COCB(O)O + O → O=C(O)COCB(O)O + N: ΔH 12 kJ/mol
  broken: C-N in NC(=O)COCB(O)O 423, O-H in O 496
  formed: C-O in O=C(O)COCB(O)O 458, N-H in N 449